**Conformers, computed (gas phase, atoms numbered as in the SMILES, hydrogens last, from a machine-learned potential, ±0.1 kcal/mol)**

Cc1cccc(S(=O)(=O)N(C(C)C)[C@H]2COC[C@@H](Cl)C2)n1

conformer	shape	energy above the lowest (kcal/mol)
1	C5-C6-S7-O8 16°; C6-S7-N10-C11 -85°; S7-N10-C11-C12 -75°; S7-N10-C14-C15 120°; N10 on C14 equatorial; Cl19 on C18 equatorial	0.00
2	C5-C6-S7-O8 114°; C6-S7-N10-C11 87°; S7-N10-C11-C12 -54°; S7-N10-C14-C15 115°; N10 on C14 equatorial; Cl19 on C18 equatorial	0.48
3	C5-C6-S7-O8 114°; C6-S7-N10-C11 90°; S7-N10-C11-C12 -56°; S7-N10-C14-C15 117°; N10 on C14 equatorial; Cl19 on C18 equatorial	0.67
4	C5-C6-S7-O8 113°; C6-S7-N10-C11 -111°; S7-N10-C11-C12 -66°; S7-N10-C14-C15 116°; N10 on C14 equatorial; Cl19 on C18 equatorial	1.39
5	C5-C6-S7-O8 -115°; C6-S7-N10-C11 87°; S7-N10-C11-C12 -126°; S7-N10-C14-C15 91°; N10 on C14 equatorial; Cl19 on C18 equatorial	2.98

Cc1cccc(S(=O)(=O)Nc2nnco2)c1

conformer	shape	energy above the lowest (kcal/mol)
1	C5-C6-S7-O8 157°; C6-S7-N10-C11 -54°; S7-N10-C11-N12 131°	0.00
2	C5-C6-S7-O8 157°; C6-S7-N10-C11 52°; S7-N10-C11-N12 -129°	0.04
3	C5-C6-S7-O8 156°; C6-S7-N10-C11 -62°; S7-N10-C11-N12 -3°	0.34
4	C5-C6-S7-O8 -23°; C6-S7-N10-C11 -64°; S7-N10-C11-N12 1°	0.64
5	C5-C6-S7-O8 -29°; C6-S7-N10-C11 -81°; S7-N10-C11-N12 26°	0.75

Cc1cccc(S(C)(=O)=O)c1/N=N/c1ccncc1

conformer	shape	energy above the lowest (kcal/mol)
1	C5-C6-S7-C8 -98°; C6-C11-N12-N13 -63°; N12-N13-C14-C15 149°	0.00
2	C5-C6-S7-C8 114°; C6-C11-N12-N13 -133°; N12-N13-C14-C15 22°	0.25

Cc1cccc(SC[C@]2(B(O)O)CCON2)c1

conformer	shape	energy above the lowest (kcal/mol)
1	C5-C6-S7-C8 90°; C6-S7-C8-C9 -168°; S7-C8-C9-B10 -63°; C8-C9-B10-O11 -41°; C9-B10-O11-H26 -178°	0.00
2	C5-C6-S7-C8 -109°; C6-S7-C8-C9 -158°; S7-C8-C9-B10 73°; C8-C9-B10-O11 -41°; C9-B10-O11-H26 0°; hydrogen bond O12-H···O15 2.06 Å	1.29
3	C5-C6-S7-C8 -95°; C6-S7-C8-C9 172°; S7-C8-C9-B10 -58°; C8-C9-B10-O11 -15°; C9-B10-O11-H26 20°; hydrogen bond O12-H···O15 2.02 Å	4.11
4	C5-C6-S7-C8 129°; C6-S7-C8-C9 -79°; S7-C8-C9-B10 -51°; C8-C9-B10-O11 136°; C9-B10-O11-H26 179°	4.17
5	C5-C6-S7-C8 -82°; C6-S7-C8-C9 174°; S7-C8-C9-B10 -177°; C8-C9-B10-O11 -156°; C9-B10-O11-H26 -173°	7.14

Cc1cccc([Si](C)(C)C)c1OCc1cc(P(C)C)ccn1

conformer	shape	energy above the lowest (kcal/mol)
1	C5-C6-Si7-C8 124°; C6-C11-O12-C13 107°; C11-O12-C13-C14 -173°; O12-C13-C14-C15 0°; C15-C16-P17-C18 162°	0.00
2	C5-C6-Si7-C8 5°; C6-C11-O12-C13 106°; C11-O12-C13-C14 -173°; O12-C13-C14-C15 4°; C15-C16-P17-C18 155°	0.04
3	C5-C6-Si7-C8 123°; C6-C11-O12-C13 108°; C11-O12-C13-C14 -172°; O12-C13-C14-C15 7°; C15-C16-P17-C18 -39°	0.38
4	C5-C6-Si7-C8 5°; C6-C11-O12-C13 106°; C11-O12-C13-C14 -175°; O12-C13-C14-C15 -2°; C15-C16-P17-C18 -137°	1.35
5	C5-C6-Si7-C8 -180°; C6-C11-O12-C13 -98°; C11-O12-C13-C14 180°; O12-C13-C14-C15 1°; C15-C16-P17-C18 -50°	2.83